Calculated tautomeric equilibria (isolated molecules, 298.15 K, machine-learned potential, ±3 kJ/mol)

tautomer A	tautomer B	ΔH (A to B) (kJ/mol)	ΔG (A to B) (kJ/mol)	B at equilibrium (%)
N=C(O)c1ccc2nc([N+](=O)[O-])[nH]c2c1	NC(=O)c1ccc2nc([N+](=O)[O-])[nH]c2c1	-48	-49	>99
N=C(O)c1ccc2[nH]c([N+](=O)[O-])nc2c1	NC(=O)c1ccc2nc([N+](=O)[O-])[nH]c2c1	-50	-51	>99
N=C(O)C1C=CC2=NC([N+](=O)[O-])=NC2=C1	NC(=O)c1ccc2nc([N+](=O)[O-])[nH]c2c1	-208	-206	>99
NC(=O)C1C=CC2=NC([N+](=O)[O-])=NC2=C1	NC(=O)c1ccc2nc([N+](=O)[O-])[nH]c2c1	-156	-154	>99